Computed forces (±0.009 eV/Å), one bond to hydrogen stretched or pressed. Atoms in the order of the SMILES, hydrogens last

molecule,bond,relaxed length (Å),length (Å),"force on H, away from its neighbour (eV/Å)",energy above the relaxed shape (eV)
C=CC/N=C\C=C\c1ccc(OC)cc1,C2–H18,1.084,0.997,3.873,0.156